Conformers, computed (gas phase, atoms numbered as in the SMILES, hydrogens last, from a machine-learned potential, ±0.004 eV):

CC(=O)c1ccc2c(Br)c[nH]c2c1

| conformer | shape | relative energy (eV) |
| --- | --- | --- |
| 1 | C1-C2-C4-C5 0° | 0.000 |
| 2 | C1-C2-C4-C5 180° | 0.029 |

CC(=O)c1ccc2c(C#N)c[nH]c2c1

| conformer | shape | relative energy (eV) |
| --- | --- | --- |
| 1 | C1-C2-C4-C5 0° | 0.000 |
| 2 | C1-C2-C4-C5 -180° | 0.036 |

CC(=O)c1ccc2c(C(C)C)c[nH]c2c1

| conformer | shape | relative energy (eV) |
| --- | --- | --- |
| 1 | C1-C2-C4-C5 0°; C7-C8-C9-C10 63° | 0.000 |
| 2 | C1-C2-C4-C5 -180°; C7-C8-C9-C10 -63° | 0.023 |
| 3 | C1-C2-C4-C5 1°; C7-C8-C9-C10 118° | 0.028 |

CC(=O)c1ccc2c(CO)c[nH]c2c1

| conformer | shape | relative energy (eV) |
| --- | --- | --- |
| 1 | C1-C2-C4-C5 -1°; C7-C8-C9-O10 -61°; C8-C9-O10-H22 -49° | 0.000 |
| 2 | C1-C2-C4-C5 -179°; C7-C8-C9-O10 61°; C8-C9-O10-H22 49° | 0.032 |
| 3 | C1-C2-C4-C5 0°; C7-C8-C9-O10 -179°; C8-C9-O10-H22 -179° | 0.058 |
| 4 | C1-C2-C4-C5 -1°; C7-C8-C9-O10 -121°; C8-C9-O10-H22 49° | 0.059 |
| 5 | C1-C2-C4-C5 180°; C7-C8-C9-O10 -119°; C8-C9-O10-H22 50° | 0.083 |

CC(=O)c1ccc2c(N(C)C)c[nH]c2c1

| conformer | shape | relative energy (eV) |
| --- | --- | --- |
| 1 | C1-C2-C4-C5 0°; C7-C8-N9-C10 -65° | 0.000 |
| 2 | C1-C2-C4-C5 -1°; C7-C8-N9-C10 63° | 0.086 |
| 3 | C1-C2-C4-C5 -180°; C7-C8-N9-C10 64° | 0.108 |

CC(=O)c1ccc2c(S)c[nH]c2c1

| conformer | shape | relative energy (eV) |
| --- | --- | --- |
| 1 | C1-C2-C4-C5 -1°; C7-C8-S9-H19 78° | 0.000 |
| 2 | C1-C2-C4-C5 -1°; C7-C8-S9-H19 -180° | 0.105 |
| 3 | C1-C2-C4-C5 -179°; C7-C8-S9-H19 -1° | 0.122 |
| 4 | C1-C2-C4-C5 -180°; C7-C8-S9-H19 178° | 0.132 |